# Tautomeric equilibria (calculated, isolated molecules, 298.15 K, machine-learned potential, ±1.4 kJ/mol)

| tautomer A | tautomer B | ΔH (A to B) (kJ/mol) | ΔG (A to B) (kJ/mol) |
| --- | --- | --- | --- |
| CCC(=N)C(N)=O | CC=C(N)C(N)=O | 10 | 9 |
| CCC(=N)C(N)=O | CCC(=N)C(=N)O | 44 | 47 |
| CCC(=N)C(N)=O | CC=C(N)C(=N)O | 65 | 65 |